Distorted molecules, calculated positions (Å) and forces (eV/Å, ±0.009). Atoms in the order of the SMILES, hydrogens last

## CC(=O)OOC(=O)CCl

Energy above the relaxed shape: 0.22 eV

{"atoms": ["C", "C", "O", "O", "O", "C", "O", "C", "Cl", "H", "H", "H", "H", "H"],
 "positions": [[0.18, -2.58, -1.03], [-0.35, -1.3, -0.56], [-1.09, -0.54, -1.14], [0.12, -0.97, 0.65], [-0.29, 0.23, 1.14], [0.4, 1.25, 0.51], [1.33, 1.07, -0.23], [-0.25, 2.55, 0.94], [0.81, 3.92, 0.66], [-0.52, -3.05, -1.72], [1.13, -2.41, -1.55], [0.34, -3.3, -0.19], [-0.55, 2.47, 1.97], [-1.15, 2.7, 0.34]],
 "forces": [[0.49, -1.94, 0.39], [-1.97, 2.59, -0.94], [0.49, -0.93, -0.03], [1.75, -2.44, 1.14], [-0.69, 1.47, -0.13], [0.72, 0.1, -0.53], [-0.95, 0.26, 0.67], [0.01, -0.28, -0.64], [0.02, 0.03, 0.14], [0.1, 0.34, 0.03], [-0.18, -0.04, 0.17], [0.03, 0.83, -0.7], [0.05, 0.13, 0.4], [0.14, -0.13, 0.03]]}

## C=C(CO/C=C\Cc1ccccc1)[C@H]1CO1

Energy above the relaxed shape: 2.96 eV

{"atoms": ["C", "C", "C", "O", "C", "C", "C", "C", "C", "C", "C", "C", "C", "C", "C", "O", "H", "H", "H", "H", "H", "H", "H", "H", "H", "H", "H", "H", "H", "H", "H", "H"],
 "positions": [[1.57, 3.01, -2.42], [1.37, 2.5, -1.13], [0.39, 2.98, -0.14], [-0.39, 2.01, 0.32], [-1.22, 1.5, -0.59], [-2.1, 0.47, -0.2], [-2.23, -0.07, 1.07], [-1.45, -1.51, 1.21], [-2.04, -2.63, 1.16], [-1.33, -3.81, 1.28], [0.11, -3.8, 1.31], [0.8, -2.63, 1.32], [-0.02, -1.38, 1.33], [2.23, 1.4, -0.76], [2.03, 0.04, -1.24], [3.17, 0.85, -1.64], [0.84, 3.86, -2.75], [2.29, 2.67, -3.08], [-0.2, 3.87, -0.57], [0.94, 3.41, 0.71], [-1.21, 1.86, -1.63], [-2.75, 0.02, -1.06], [-1.82, 0.55, 1.87], [-3.26, -0.36, 1.35], [-3.15, -2.74, 1.12], [-1.86, -4.89, 1.28], [0.66, -4.72, 1.46], [1.75, -2.63, 1.42], [0.43, -0.46, 1.29], [2.7, 1.52, 0.21], [2.28, -0.89, -0.67], [1.25, -0.15, -2.06]],
 "forces": [[-3.92, 1.83, 3.28], [1.2, 1.36, -4.79], [1.52, 4.2, -0.8], [-1.47, -1.72, 1.51], [-3.09, -3.36, 0.15], [0.61, 2.83, -6.07], [0.4, -3.9, 4.17], [4.66, 9.08, -0.01], [-4.49, -6.42, 0.16], [1.41, -3.78, -0.29], [-2.36, -1.12, 0.41], [-8.2, 3.62, -0.2], [-0.61, -4.81, -0.7], [0.78, -0.77, 1.74], [-0.48, -1.49, -1.12], [-0.6, -0.31, -0.81], [1.62, -1.67, 0.51], [1.16, -0.62, -0.86], [0.59, -1.1, 0.31], [-0.21, -0.22, -0.09], [0.24, -0.03, 0.62], [1.31, 1.0, 1.56], [-0.06, 0.1, -0.17], [0.12, 0.5, -0.27], [0.72, 0.37, -0.11], [1.15, 2.89, 0.01], [-0.19, -0.19, -0.26], [6.54, 0.31, 0.55], [0.85, 1.91, 0.09], [-0.28, -0.13, 0.51], [-0.14, 1.11, -0.29], [1.24, 0.52, 1.25]]}